Bond dissociation enthalpy by substituent (computed, isolated molecules, 298.15 K, from a machine-learned potential, ±0.02 eV)

substituent: molecule, product, bond dissociation enthalpy (eV)
ethynyl: C#CCOCCO, C#C[CH2] + [O]CCO, 3.154
phenyl: OCCOCc1ccccc1, [O]CCO + [CH2]c1ccccc1, 3.201
cyano: N#CCOCCO, [CH2]C#N + [O]CCO, 3.274
methylthio: CSCOCCO, [CH2]SC + [O]CCO, 3.466
methoxycarbonyl: COC(=O)COCCO, [CH2]C(=O)OC + [O]CCO, 3.503
mercapto: OCCOCS, [O]CCO + [CH2]S, 3.506
cyclopropyl: OCCOCC1CC1, [O]CCO + [CH2]C1CC1, 3.635
trifluoromethyl: OCCOCC(F)(F)F, [O]CCO + [CH2]C(F)(F)F, 3.707
tert-butyl: CC(C)(C)COCCO, [CH2]C(C)(C)C + [O]CCO, 3.805
hydroxymethyl: OCCOCCO, [CH2]CO + [O]CCO, 3.808
acetoxy: CC(=O)OCOCCO, [CH2]OC(C)=O + [O]CCO, 3.899
hydroxy: OCCOCO, [O]CCO + [CH2]O, 3.916

vinyl: C=CC(C)(N)C#N, C=C[C](N)C#N + [CH3], 2.776
2-thienyl: CC(N)(C#N)c1cccs1, [CH3] + N#C[C](N)c1cccs1, 2.831
4-chlorophenyl: CC(N)(C#N)c1ccc(Cl)cc1, [CH3] + N#C[C](N)c1ccc(Cl)cc1, 2.882
cyano: CC(N)(C#N)C#N, [CH3] + N#C[C](N)C#N, 2.932
nitro: CC(N)(C#N)[N+](=O)[O-], [CH3] + N#C[C](N)[N+](=O)[O-], 3.154
amino: CC(N)(N)C#N, [CH3] + N#C[C](N)N, 3.168
tert-butyl: CC(C)(C)C(C)(N)C#N, CC(C)(C)[C](N)C#N + [CH3], 3.192
2-oxopropyl: CC(=O)CC(C)(N)C#N, CC(=O)C[C](N)C#N + [CH3], 3.198
isopropyl: CC(C)C(C)(N)C#N, CC(C)[C](N)C#N + [CH3], 3.220
carboxymethyl: CC(N)(C#N)CC(=O)O, [CH3] + N#C[C](N)CC(=O)O, 3.220
hydroxymethyl: CC(N)(C#N)CO, [CH3] + N#C[C](N)CO, 3.276
hydroxy: CC(N)(O)C#N, [CH3] + N#C[C](N)O, 3.378

formyl: O=CC(O)NC(=O)c1ccccc1, O=C[CH]O + [NH]C(=O)c1ccccc1, 3.421
methoxycarbonyl: COC(=O)C(O)NC(=O)c1ccccc1, COC(=O)[CH]O + [NH]C(=O)c1ccccc1, 3.494
vinyl: C=CC(O)NC(=O)c1ccccc1, C=C[CH]O + [NH]C(=O)c1ccccc1, 3.534
methylsulfonyl: CS(=O)(=O)C(O)NC(=O)c1ccccc1, CS(=O)(=O)[CH]O + [NH]C(=O)c1ccccc1, 3.956
mercapto: O=C(NC(O)S)c1ccccc1, [NH]C(=O)c1ccccc1 + O[CH]S, 3.962
trifluoromethyl: O=C(NC(O)C(F)(F)F)c1ccccc1, [NH]C(=O)c1ccccc1 + O[CH]C(F)(F)F, 4.111
H: O=C(NCO)c1ccccc1, [NH]C(=O)c1ccccc1 + [CH2]O, 4.199
aminomethyl: NCC(O)NC(=O)c1ccccc1, NC[CH]O + [NH]C(=O)c1ccccc1, 4.232
isopropyl: CC(C)C(O)NC(=O)c1ccccc1, CC(C)[CH]O + [NH]C(=O)c1ccccc1, 4.240
tert-butyl: CC(C)(C)C(O)NC(=O)c1ccccc1, CC(C)(C)[CH]O + [NH]C(=O)c1ccccc1, 4.250
benzyl: O=C(NC(O)Cc1ccccc1)c1ccccc1, [NH]C(=O)c1ccccc1 + O[CH]Cc1ccccc1, 4.252
hydroxy: O=C(NC(O)O)c1ccccc1, [NH]C(=O)c1ccccc1 + O[CH]O, 4.343